# Calculated geometry and vibrations of N#Cc1cnc(N(N)Cc2c(NN)nnc3nc(NN)nnc23)[nH]1, C10H12N14 (isolated molecules, Å, at the energy minimum)

Vibrational wavenumbers, cm⁻¹: 16, 37, 54, 69, 84, 108, 117, 135, 147, 161, 168, 174, 186, 190, 198, 218, 251, 268, 283, 339, 350, 383, 397, 426, 447, 457, 483, 499, 504, 507, 514, 543, 555, 570, 585, 619, 650, 651, 660, 703, 711, 729, 745, 776, 834, 845, 866, 883, 898, 938, 960, 986, 1001, 1008, 1035, 1062, 1078, 1118, 1122, 1194, 1205, 1218, 1234, 1241, 1272, 1302, 1303, 1338, 1344, 1359, 1365, 1366, 1376, 1392, 1400, 1442, 1480, 1482, 1492, 1530, 1547, 1589, 1607, 1616, 1624, 1633, 1708, 1711, 1723, 2276, 3079, 3133, 3272, 3418, 3430, 3467, 3472, 3544, 3544, 3550, 3651, 3661
Zero-point energy: 7.309 eV
Entropy at 298.15 K (vibrations below 60 cm^-1 counted as 60): 627.3 J/(mol K)
Rotational constants (GHz): 0.352, 0.151, 0.126

36
N#Cc1cnc(N(N)Cc2c(NN)nnc3nc(NN)nnc23)[nH]1
C 0.132 0.636 -1.312
C -0.943 1.596 0.794
N -1.529 -4.392 4.537
N -2.849 0.010 0.583
H -3.634 0.646 0.635
C 1.571 1.266 0.437
C 0.019 -1.208 3.721
N -1.115 0.431 -1.865
N 2.646 1.024 -0.356
C -0.031 -0.298 -3.753
N 2.524 0.596 -1.586
N -0.132 -0.102 2.921
H 3.710 1.041 1.666
N -1.809 -1.505 2.542
H 0.846 -1.311 4.399
H -2.642 -1.864 2.109
N -0.268 -0.818 -4.981
N 1.192 -0.112 -3.333
H 3.564 2.631 1.907
N 1.837 1.705 1.714
C -1.241 -0.323 2.236
C 1.286 0.368 -2.070
H -0.584 2.217 1.612
H -2.552 -0.038 -0.389
N -1.207 -0.025 -3.055
C -1.286 -3.354 4.079
H -1.197 -0.718 -5.349
N -1.803 0.558 1.355
H 1.220 1.274 2.399
H -1.584 2.206 0.162
C -1.003 -2.093 3.510
C 0.250 1.130 -0.014
N 0.754 -0.966 -5.925
H 1.304 -1.775 -5.661
N 3.174 1.736 2.176
H 1.378 -0.169 -5.845